Conformers (calculated, isolated molecules, atoms numbered as in the SMILES, hydrogens last, ±0.004 eV)

CC[C@](N)(O)C[Si](C)(C)C:

conformer	shape	relative energy (eV)
1	C1-C2-C3-N4 177°; C2-C3-N4-H16 70°; C2-C3-O5-H18 169°; C2-C3-C6-Si7 -171°; C3-C6-Si7-C8 80°	0.000
2	C1-C2-C3-N4 56°; C2-C3-N4-H16 69°; C2-C3-O5-H18 170°; C2-C3-C6-Si7 -174°; C3-C6-Si7-C8 -42°	0.006
3	C1-C2-C3-N4 -63°; C2-C3-N4-H16 -45°; C2-C3-O5-H18 169°; C2-C3-C6-Si7 -176°; C3-C6-Si7-C8 -41°	0.009
4	C1-C2-C3-N4 -61°; C2-C3-N4-H16 -57°; C2-C3-O5-H18 55°; C2-C3-C6-Si7 56°; C3-C6-Si7-C8 45°	0.031
5	C1-C2-C3-N4 64°; C2-C3-N4-H16 -67°; C2-C3-O5-H18 -168°; C2-C3-C6-Si7 -55°; C3-C6-Si7-C8 77°	0.042

COc1ccc(CC(=S)[C@H]2CO2)cc1:

conformer	shape	relative energy (eV)
1	C1-O2-C3-C4 180°; C5-C6-C7-C8 64°; C6-C7-C8-S9 -106°; C7-C8-C10-C11 -60°	0.000
2	C1-O2-C3-C4 180°; C5-C6-C7-C8 -115°; C6-C7-C8-S9 -105°; C7-C8-C10-C11 -60°	0.002
3	C1-O2-C3-C4 -180°; C5-C6-C7-C8 -78°; C6-C7-C8-S9 93°; C7-C8-C10-C11 -58°	0.022
4	C1-O2-C3-C4 -179°; C5-C6-C7-C8 102°; C6-C7-C8-S9 93°; C7-C8-C10-C11 -58°	0.024

NC(=O)/C(=C\Oc1ccccc1)C1CC1:

conformer	shape	relative energy (eV)
1	H16-N1-C2-O3 -175°; N1-C2-C4-C5 -10°; C4-C5-O6-C7 -154°; C5-O6-C7-C8 34°; C2-C4-C13-C14 -156°	0.000
2	H16-N1-C2-O3 6°; N1-C2-C4-C5 8°; C4-C5-O6-C7 -156°; C5-O6-C7-C8 -148°; C2-C4-C13-C14 83°	0.002

CN(C)[C@H](O)N(CF)c1ccccn1:

conformer	shape	relative energy (eV)
1	C1-N2-C4-O5 -47°; N2-C4-O5-H22 172°; N2-C4-N6-C7 39°; C4-N6-C7-F8 -112°; C4-N6-C9-C10 169°; hydrogen bond O5-H···N14 2.23 Å	0.000
2	C1-N2-C4-O5 43°; N2-C4-O5-H22 180°; N2-C4-N6-C7 -20°; C4-N6-C7-F8 -86°; C4-N6-C9-C10 160°; hydrogen bond O5-H···N14 1.87 Å	0.041
3	C1-N2-C4-O5 -65°; N2-C4-O5-H22 -179°; N2-C4-N6-C7 116°; C4-N6-C7-F8 72°; C4-N6-C9-C10 22°	0.077
4	C1-N2-C4-O5 -169°; N2-C4-O5-H22 -83°; N2-C4-N6-C7 -96°; C4-N6-C7-F8 -95°; C4-N6-C9-C10 166°; hydrogen bond O5-H···N14 1.83 Å	0.189
5	C1-N2-C4-O5 -47°; N2-C4-O5-H22 -63°; N2-C4-N6-C7 39°; C4-N6-C7-F8 -101°; C4-N6-C9-C10 -8°	0.200

NCC/N=C/CC=O:

conformer	shape	relative energy (eV)
1	H9-N1-C2-C3 -70°; N1-C2-C3-N4 63°; C2-C3-N4-C5 -119°; N4-C5-C6-C7 5°; C5-C6-C7-O8 -122°	0.000
2	H9-N1-C2-C3 174°; N1-C2-C3-N4 -64°; C2-C3-N4-C5 -126°; N4-C5-C6-C7 127°; C5-C6-C7-O8 2°	0.025

18
NCC/N=C/CC=O conformer 1, 0.000 eV
N -0.2239 -1.1236 -2.0948
C 0.8450 -1.6748 -1.2676
C 1.4518 -0.5708 -0.4207
N 0.4383 -0.0437 0.4756
C 0.1420 1.1833 0.3583
C -0.9254 1.8044 1.2078
C -1.4586 0.8377 2.2334
O -2.6223 0.5285 2.3102
H -1.0131 -0.8813 -1.5092
H -0.5544 -1.8178 -2.7506
H 0.5175 -2.4827 -0.6057
H 1.6182 -2.0721 -1.9249
H 2.2563 -0.9858 0.1877
H 1.8598 0.2091 -1.0738
H 0.6411 1.8303 -0.3707
H -0.5085 2.6743 1.7253
H -1.7481 2.1579 0.5857
H -0.7158 0.4271 2.9342

18
NCC/N=C/CC=O conformer 2, 0.025 eV
N -0.9916 -2.6617 -1.0258
C -1.7809 -1.4530 -0.8222
C -0.9407 -0.2351 -1.1590
N 0.1811 -0.1518 -0.2368
C 0.3310 0.9343 0.3976
C 1.4401 1.0979 1.3854
C 2.2932 2.3122 1.1294
O 2.1002 3.1022 0.2386
H -1.5040 -3.4773 -0.7209
H -0.1518 -2.6044 -0.4642
H -2.6425 -1.4812 -1.4899
H -2.1597 -1.3387 0.2013
H -1.5569 0.6712 -1.1338
H -0.5353 -0.3620 -2.1634
H -0.3344 1.7901 0.2492
H 2.0750 0.2104 1.3845
H 1.0410 1.1972 2.4009
H 3.1361 2.4496 1.8293

COCc1cc(-c2ccccc2)n[nH]1:

conformer	shape	relative energy (eV)
1	C1-O2-C3-C4 71°; O2-C3-C4-C5 -142°; C5-C6-C7-C8 1°	0.000
2	C1-O2-C3-C4 179°; O2-C3-C4-C5 180°; C5-C6-C7-C8 -180°	0.014
3	C1-O2-C3-C4 -65°; O2-C3-C4-C5 -57°; C5-C6-C7-C8 9°	0.065